# Geometry of CC(=O)OCOC(=O)c1cccc(O)c1, C10H10O5, computed (isolated molecules, Å, at the energy minimum)

25
CC(=O)OCOC(=O)c1cccc(O)c1 C10H10O5
H 0.890 -0.461 -1.755
H -2.610 1.307 -1.630
O -1.604 -0.619 1.292
H -3.067 0.581 -0.031
H 1.515 -4.009 2.590
H -0.001 -2.394 1.955
H 3.511 -3.510 -0.231
C -2.300 1.072 -0.619
C 0.654 -2.288 1.099
H -0.526 5.147 -0.408
O -1.124 3.098 -1.831
H -0.342 4.072 1.002
C -1.005 4.388 0.199
O 2.167 -3.990 1.887
C 2.624 -2.899 -0.147
C 0.332 -1.356 0.114
O -1.966 2.249 0.083
C -0.905 -0.561 0.314
C 2.296 -1.966 -1.119
O -1.167 0.240 -0.748
C 1.148 -1.188 -1.001
H -1.910 4.782 0.656
C -1.346 3.210 -0.657
C 1.798 -3.059 0.964
H 2.939 -1.846 -1.978

Rotational constants (GHz): 1.405, 0.268, 0.249